**Conformers (calculated, gas phase, atoms numbered as in the SMILES, hydrogens last, ±0.1 kcal/mol)**

C=C[C@@H](S/C=C/CC#N)C(C)C

{"conformer": "1", "shape": "C1-C2-C3-S4 115°; C2-C3-S4-C5 -66°; C3-S4-C5-C6 176°; C5-C6-C7-C8 0°; C2-C3-C10-C11 66°", "energy_above_the_lowest_kcal_per_mol": 0.00}
{"conformer": "2", "shape": "C1-C2-C3-S4 115°; C2-C3-S4-C5 -67°; C3-S4-C5-C6 176°; C5-C6-C7-C8 0°; C2-C3-C10-C11 -65°", "energy_above_the_lowest_kcal_per_mol": 0.51}
{"conformer": "3", "shape": "C1-C2-C3-S4 115°; C2-C3-S4-C5 -65°; C3-S4-C5-C6 -146°; C5-C6-C7-C8 -125°; C2-C3-C10-C11 69°", "energy_above_the_lowest_kcal_per_mol": 0.68}
{"conformer": "4", "shape": "C1-C2-C3-S4 121°; C2-C3-S4-C5 -172°; C3-S4-C5-C6 -150°; C5-C6-C7-C8 -5°; C2-C3-C10-C11 -54°", "energy_above_the_lowest_kcal_per_mol": 0.87}
{"conformer": "5", "shape": "C1-C2-C3-S4 115°; C2-C3-S4-C5 -60°; C3-S4-C5-C6 171°; C5-C6-C7-C8 -118°; C2-C3-C10-C11 56°", "energy_above_the_lowest_kcal_per_mol": 1.09}

C=C[C@@H](S/C=C\CC#N)C(C)C

{"conformer": "1", "shape": "C1-C2-C3-S4 113°; C2-C3-S4-C5 -64°; C3-S4-C5-C6 -154°; C5-C6-C7-C8 145°; C2-C3-C10-C11 177°", "energy_above_the_lowest_kcal_per_mol": 0.00}
{"conformer": "2", "shape": "C1-C2-C3-S4 114°; C2-C3-S4-C5 -60°; C3-S4-C5-C6 158°; C5-C6-C7-C8 -146°; C2-C3-C10-C11 58°", "energy_above_the_lowest_kcal_per_mol": 0.37}
{"conformer": "3", "shape": "C1-C2-C3-S4 114°; C2-C3-S4-C5 -62°; C3-S4-C5-C6 156°; C5-C6-C7-C8 -142°; C2-C3-C10-C11 56°", "energy_above_the_lowest_kcal_per_mol": 0.38}
{"conformer": "4", "shape": "C1-C2-C3-S4 115°; C2-C3-S4-C5 -60°; C3-S4-C5-C6 -172°; C5-C6-C7-C8 -138°; C2-C3-C10-C11 57°", "energy_above_the_lowest_kcal_per_mol": 0.66}
{"conformer": "5", "shape": "C1-C2-C3-S4 114°; C2-C3-S4-C5 -61°; C3-S4-C5-C6 161°; C5-C6-C7-C8 107°; C2-C3-C10-C11 179°", "energy_above_the_lowest_kcal_per_mol": 0.71}

N#CCS(=O)(=O)[C@@H]1CC[C@@H](N)c2sccc2N1

{"conformer": "1", "shape": "C2-C3-S4-O5 36°; C3-S4-C7-C8 59°; C9-C10-N11-H26 68°; hydrogen bond N17-H···O6 2.24 Å", "energy_above_the_lowest_kcal_per_mol": 0.00}
{"conformer": "2", "shape": "C2-C3-S4-O5 37°; C3-S4-C7-C8 61°; C9-C10-N11-H26 -170°; hydrogen bond N17-H···O6 2.25 Å", "energy_above_the_lowest_kcal_per_mol": 0.16}
{"conformer": "3", "shape": "C2-C3-S4-O5 -170°; C3-S4-C7-C8 -153°; C9-C10-N11-H26 80°", "energy_above_the_lowest_kcal_per_mol": 0.41}
{"conformer": "4", "shape": "C2-C3-S4-O5 -179°; C3-S4-C7-C8 52°; C9-C10-N11-H26 -173°; hydrogen bond N17-H···O6 2.26 Å", "energy_above_the_lowest_kcal_per_mol": 1.08}
{"conformer": "5", "shape": "C2-C3-S4-O5 -66°; C3-S4-C7-C8 169°; C9-C10-N11-H26 -47°", "energy_above_the_lowest_kcal_per_mol": 1.29}

N#CCS(=O)(=O)[C@@H]1CC[C@H](N)c2sccc2N1

{"conformer": "1", "shape": "C2-C3-S4-O5 167°; C3-S4-C7-C8 58°; C9-C10-N11-H26 -78°; hydrogen bond N17-H···O5 2.22 Å", "energy_above_the_lowest_kcal_per_mol": 0.00}
{"conformer": "2", "shape": "C2-C3-S4-O5 176°; C3-S4-C7-C8 49°; C9-C10-N11-H26 164°; hydrogen bond N17-H···O6 2.23 Å", "energy_above_the_lowest_kcal_per_mol": 0.13}
{"conformer": "3", "shape": "C2-C3-S4-O5 -40°; C3-S4-C7-C8 60°; C9-C10-N11-H26 73°", "energy_above_the_lowest_kcal_per_mol": 0.98}
{"conformer": "4", "shape": "C2-C3-S4-O5 56°; C3-S4-C7-C8 57°; C9-C10-N11-H26 71°; hydrogen bond N17-H···O5 2.26 Å", "energy_above_the_lowest_kcal_per_mol": 1.02}
{"conformer": "5", "shape": "C2-C3-S4-O5 169°; C3-S4-C7-C8 60°; C9-C10-N11-H26 45°; hydrogen bond N17-H···O5 2.25 Å", "energy_above_the_lowest_kcal_per_mol": 1.14}

Fc1ccc([C@@H](Br)CCC(F)F)cc1

{"conformer": "1", "shape": "C4-C5-C6-Br7 113°; C5-C6-C8-C9 175°; C6-C8-C9-C10 -174°; C8-C9-C10-F11 60°", "energy_above_the_lowest_kcal_per_mol": 0.00}
{"conformer": "2", "shape": "C4-C5-C6-Br7 118°; C5-C6-C8-C9 57°; C6-C8-C9-C10 71°; C8-C9-C10-F11 53°", "energy_above_the_lowest_kcal_per_mol": 0.05}
{"conformer": "3", "shape": "C4-C5-C6-Br7 109°; C5-C6-C8-C9 61°; C6-C8-C9-C10 179°; C8-C9-C10-F11 -59°", "energy_above_the_lowest_kcal_per_mol": 0.09}
{"conformer": "4", "shape": "C4-C5-C6-Br7 -63°; C5-C6-C8-C9 -179°; C6-C8-C9-C10 -51°; C8-C9-C10-F11 -53°", "energy_above_the_lowest_kcal_per_mol": 0.19}
{"conformer": "5", "shape": "C4-C5-C6-Br7 117°; C5-C6-C8-C9 64°; C6-C8-C9-C10 -81°; C8-C9-C10-F11 -56°", "energy_above_the_lowest_kcal_per_mol": 0.64}

C=CCSSCS(C)(=O)=O

{"conformer": "1", "shape": "C1-C2-C3-S4 116°; C2-C3-S4-S5 -56°; C3-S4-S5-C6 -90°; S4-S5-C6-S7 94°; S5-C6-S7-C8 57°", "energy_above_the_lowest_kcal_per_mol": 0.00}
{"conformer": "2", "shape": "C1-C2-C3-S4 -109°; C2-C3-S4-S5 56°; C3-S4-S5-C6 91°; S4-S5-C6-S7 -96°; S5-C6-S7-C8 -177°", "energy_above_the_lowest_kcal_per_mol": 1.45}
{"conformer": "3", "shape": "C1-C2-C3-S4 110°; C2-C3-S4-S5 -69°; C3-S4-S5-C6 91°; S4-S5-C6-S7 95°; S5-C6-S7-C8 -59°", "energy_above_the_lowest_kcal_per_mol": 1.62}
{"conformer": "4", "shape": "C1-C2-C3-S4 109°; C2-C3-S4-S5 165°; C3-S4-S5-C6 93°; S4-S5-C6-S7 -90°; S5-C6-S7-C8 -58°", "energy_above_the_lowest_kcal_per_mol": 1.80}
{"conformer": "5", "shape": "C1-C2-C3-S4 112°; C2-C3-S4-S5 -65°; C3-S4-S5-C6 -87°; S4-S5-C6-S7 -95°; S5-C6-S7-C8 58°", "energy_above_the_lowest_kcal_per_mol": 2.55}